Bonds broken and formed (computed, gas phase, 298.15 K, bond dissociation enthalpies in kcal/mol, from a machine-learned potential, ±0.5 kcal/mol)

COCCC(O)(OC)N(C)C + hydrogen ([H][H]) → COCCC(O)OC + dimethylamine (CNC): ΔH -4.0 kcal/mol
  broken: C-N in COCCC(O)(OC)N(C)C 81.0, H-H in hydrogen ([H][H]) 104.1
  formed: C-H in COCCC(O)OC 95.3, N-H in dimethylamine (CNC) 93.8